Relaxed molecules: computed positions (Å); atoms in the order of the SMILES, hydrogens last

## O=C(CS)OO

atom x y z
O1 -0.888 0.017 -1.150
C2 -0.376 -0.193 -0.078
C3 1.094 -0.292 0.196
S4 1.896 1.314 -0.037
O5 -1.088 -0.365 1.047
O6 -2.494 -0.247 0.774
H7 1.271 -0.584 1.227
H8 1.522 -1.034 -0.472
H9 1.533 1.452 -1.317
H10 -2.469 -0.067 -0.190

## CC(=O)C/C=C(\C#N)C1CC1

atom x y z
C1 2.266 -3.032 0.072
C2 1.474 -1.871 0.607
O3 1.898 -1.140 1.473
C4 0.097 -1.670 -0.007
C5 -0.505 -0.358 0.362
C6 -0.991 0.536 -0.510
C7 -0.982 0.235 -1.917
N8 -0.982 0.004 -3.053
C9 -1.544 1.866 -0.144
C10 -0.651 3.076 -0.238
C11 -1.097 2.565 1.103
H12 1.659 -3.937 0.056
H13 3.156 -3.185 0.674
H14 2.554 -2.821 -0.958
H15 -0.528 -2.491 0.363
H16 0.159 -1.801 -1.089
H17 -0.519 -0.107 1.414
H18 -2.571 2.022 -0.447
H19 -1.082 3.991 -0.613
H20 0.379 2.902 -0.514
H21 -1.836 3.133 1.645
H22 -0.352 2.082 1.718